Conformers, computed (gas phase, atoms numbered as in the SMILES, hydrogens last, ±0.1 kcal/mol)

C=CO[C@H](c1cccc(C(=O)OC)n1)[C@H]1OCO[C@@H](C)[C@@H]1C=C:

conformer	shape	ΔE (kcal/mol)
1	C1-C2-O3-C4 2°; C2-O3-C4-C5 -156°; O3-C4-C5-C6 -24°; C8-C9-C10-O11 -174°; C9-C10-O12-C13 -179°; C4 on C15 equatorial; C20 on C19 equatorial; C22 on C21 equatorial	0.00
2	C1-C2-O3-C4 7°; C2-O3-C4-C5 -82°; O3-C4-C5-C6 -6°; C8-C9-C10-O11 -174°; C9-C10-O12-C13 -180°; C4 on C15 equatorial; C20 on C19 equatorial; C22 on C21 equatorial	2.94
3	C1-C2-O3-C4 2°; C2-O3-C4-C5 -156°; O3-C4-C5-C6 -24°; C8-C9-C10-O11 -171°; C9-C10-O12-C13 -179°	6.02
4	C1-C2-O3-C4 -161°; C2-O3-C4-C5 -162°; O3-C4-C5-C6 -29°; C8-C9-C10-O11 3°; C9-C10-O12-C13 180°	7.20
5	C1-C2-O3-C4 162°; C2-O3-C4-C5 -74°; O3-C4-C5-C6 112°; C8-C9-C10-O11 174°; C9-C10-O12-C13 179°; C4 on C15 equatorial; C20 on C19 equatorial; C22 on C21 equatorial	7.50

C=CO[C@H](c1cccc(C(=O)OC)n1)[C@@H]1OCO[C@H](C)[C@@H]1C=C:

conformer	shape	ΔE (kcal/mol)
1	C1-C2-O3-C4 3°; C2-O3-C4-C5 -75°; O3-C4-C5-C6 -36°; C8-C9-C10-O11 3°; C9-C10-O12-C13 -180°; C4 on C15 equatorial; C20 on C19 equatorial; C22 on C21 axial	0.00
2	C1-C2-O3-C4 -178°; C2-O3-C4-C5 -147°; O3-C4-C5-C6 78°; C8-C9-C10-O11 168°; C9-C10-O12-C13 179°; C4 on C15 equatorial; C20 on C19 equatorial; C22 on C21 axial	2.36
3	C1-C2-O3-C4 -1°; C2-O3-C4-C5 -74°; O3-C4-C5-C6 169°; C8-C9-C10-O11 172°; C9-C10-O12-C13 180°; C4 on C15 equatorial; C20 on C19 equatorial; C22 on C21 axial	4.47
4	C1-C2-O3-C4 3°; C2-O3-C4-C5 -76°; O3-C4-C5-C6 -27°; C8-C9-C10-O11 178°; C9-C10-O12-C13 180°; C4 on C15 equatorial; C20 on C19 equatorial; C22 on C21 axial	4.97

C=CO[C@]1(/C=C/n2cnnn2)CSC[C@H](C)C[C@H]1[N+](=O)[O-]:

conformer	shape	ΔE (kcal/mol)
1	C1-C2-O3-C4 159°; C2-O3-C4-C5 59°; O3-C4-C5-C6 -130°; C5-C6-N7-C8 6°; C17-C18-N19-O20 -117°	0.00
2	C1-C2-O3-C4 -159°; C2-O3-C4-C5 -66°; O3-C4-C5-C6 -17°; C5-C6-N7-C8 -177°; C17-C18-N19-O20 106°	1.31
3	C1-C2-O3-C4 152°; C2-O3-C4-C5 64°; O3-C4-C5-C6 -140°; C5-C6-N7-C8 5°; C17-C18-N19-O20 -80°	1.52
4	C1-C2-O3-C4 -144°; C2-O3-C4-C5 174°; O3-C4-C5-C6 10°; C5-C6-N7-C8 -9°; C17-C18-N19-O20 -131°	1.58
5	C1-C2-O3-C4 -20°; C2-O3-C4-C5 72°; O3-C4-C5-C6 21°; C5-C6-N7-C8 -176°; C17-C18-N19-O20 -80°	2.47

C=CO[C@]1(/C=C/n2cnnn2)CSC[C@H](C)C[C@@H]1[N+](=O)[O-]:

conformer	shape	ΔE (kcal/mol)
1	C1-C2-O3-C4 171°; C2-O3-C4-C5 -40°; O3-C4-C5-C6 146°; C5-C6-N7-C8 174°; C17-C18-N19-O20 145°	0.00
2	C1-C2-O3-C4 135°; C2-O3-C4-C5 164°; O3-C4-C5-C6 -6°; C5-C6-N7-C8 -18°; C17-C18-N19-O20 -29°	1.06
3	C1-C2-O3-C4 -169°; C2-O3-C4-C5 -65°; O3-C4-C5-C6 -14°; C5-C6-N7-C8 -14°; C17-C18-N19-O20 -32°	1.57
4	C1-C2-O3-C4 -10°; C2-O3-C4-C5 -38°; O3-C4-C5-C6 151°; C5-C6-N7-C8 173°; C17-C18-N19-O20 -36°	1.71
5	C1-C2-O3-C4 -121°; C2-O3-C4-C5 -180°; O3-C4-C5-C6 -126°; C5-C6-N7-C8 179°; C17-C18-N19-O20 147°	3.26

C=CO[C@]1(/C=C/n2cnnn2)CSC[C@@H](C)C[C@H]1[N+](=O)[O-]:

conformer	shape	ΔE (kcal/mol)
1	C1-C2-O3-C4 149°; C2-O3-C4-C5 174°; O3-C4-C5-C6 -6°; C5-C6-N7-C8 -173°; C17-C18-N19-O20 -136°	0.00
2	C1-C2-O3-C4 -144°; C2-O3-C4-C5 171°; O3-C4-C5-C6 -9°; C5-C6-N7-C8 -29°; C17-C18-N19-O20 -138°	0.59
3	C1-C2-O3-C4 -166°; C2-O3-C4-C5 -63°; O3-C4-C5-C6 -20°; C5-C6-N7-C8 -171°; C17-C18-N19-O20 70°	0.85
4	C1-C2-O3-C4 -144°; C2-O3-C4-C5 174°; O3-C4-C5-C6 12°; C5-C6-N7-C8 -179°; C17-C18-N19-O20 -130°	1.08
5	C1-C2-O3-C4 -2°; C2-O3-C4-C5 56°; O3-C4-C5-C6 -150°; C5-C6-N7-C8 14°; C17-C18-N19-O20 -117°	1.79

C=CO[C@]1(/C=C/n2cnnn2)CSC[C@@H](C)C[C@@H]1[N+](=O)[O-]:

conformer	shape	ΔE (kcal/mol)
1	C1-C2-O3-C4 -175°; C2-O3-C4-C5 64°; O3-C4-C5-C6 17°; C5-C6-N7-C8 -177°; C17-C18-N19-O20 -50°	0.00
2	C1-C2-O3-C4 175°; C2-O3-C4-C5 67°; O3-C4-C5-C6 16°; C5-C6-N7-C8 -171°; C17-C18-N19-O20 -37°	1.18
3	C1-C2-O3-C4 163°; C2-O3-C4-C5 61°; O3-C4-C5-C6 -141°; C5-C6-N7-C8 23°; C17-C18-N19-O20 -31°	2.03
4	C1-C2-O3-C4 -144°; C2-O3-C4-C5 -66°; O3-C4-C5-C6 111°; C5-C6-N7-C8 -2°; C17-C18-N19-O20 -93°	3.13